**Computed geometry (gas phase, Å, at the energy minimum)**

34
C14H18OS
H -2.7685 4.3547 1.1465
H -1.1063 1.1863 -1.8720
C -0.6764 4.4514 1.6158
C -0.2095 1.2718 -1.2523
C -0.3776 2.4010 -0.2732
H 1.1306 -0.8700 -2.2830
C 0.3002 -1.1507 -1.6321
C -0.4388 -2.9150 0.0237
H 0.9539 0.0231 0.0430
C -1.7858 3.9525 0.9439
C -1.1017 -0.5018 0.3225
H 1.5868 -4.6911 0.6484
C 0.5744 -2.5304 -1.0362
H -1.2993 0.2617 1.0750
H 1.4531 4.3171 1.8551
H -0.5923 -1.2259 -2.2620
S 2.2196 -2.5422 -0.2560
C -1.6341 2.9348 0.0067
H 1.7144 2.5153 0.1938
H -2.0069 -0.5873 -0.2887
H 2.4094 -4.8500 -0.9204
H -0.7907 5.2420 2.3435
H -2.5016 2.5507 -0.5152
C 0.7297 2.9136 0.4052
H 0.5693 -3.3000 -1.8079
O -0.8822 -4.0433 0.0805
H 0.6229 1.4932 -1.9248
C -0.8194 -1.8376 1.0113
C 0.5843 3.9296 1.3420
H -1.6726 -2.1937 1.5846
H 0.0234 -1.7154 1.6962
C 2.3938 -4.3132 0.0253
H 3.3430 -4.4543 0.5365
C 0.0551 -0.0768 -0.5758

Structure: CS[C@@H]1C[C@@H](Cc2ccccc2)CCC1=O

34
C14H18OS
C 1.4049 -0.2864 1.0042
H 2.6094 4.2099 1.1224
C 1.6887 3.5483 2.9464
C 0.3077 -0.2956 -0.0652
C 0.3365 -1.6048 -0.8490
C 2.0888 2.1322 1.0387
C -0.7299 -1.6431 -1.9515
H 0.7584 2.5915 4.6270
H -1.9948 0.7533 -1.2221
O -3.0512 -2.1009 -1.4677
C -2.1608 -0.0854 -0.5397
H -3.1590 0.0075 -0.1177
C -2.1004 -1.3652 -1.3420
H -0.5252 -0.8253 -2.6525
C 2.1692 3.3765 1.6518
H 1.3174 -1.7555 -1.3026
H 0.6150 0.3868 3.5289
H -1.4677 -2.0147 -4.7427
H 1.7530 4.5145 3.4262
H 2.4708 2.0037 0.0331
C -1.7544 -2.9046 -4.1851
H -1.1052 0.8707 1.0824
H 2.3572 -0.5387 0.5315
S -0.5997 -3.2036 -2.8361
C 1.1309 2.4683 3.6197
H -1.6911 -3.7665 -4.8451
C 1.0510 1.2246 2.9995
C 1.5267 1.0403 1.7029
H -2.7665 -2.8091 -3.8046
H 1.1936 -1.0712 1.7351
H -1.2758 -0.8681 1.2636
H 0.1665 -2.4422 -0.1645
H 0.5109 0.5259 -0.7631
C -1.0747 -0.0732 0.5380

Structure: CS[C@@H]1C[C@H](Cc2ccccc2)CCC1=O